Computed conformers (isolated molecules, atoms numbered as in the SMILES, hydrogens last, ±0.4 kJ/mol)

**O/C(=C/c1ccncc1)Cc1cccs1**

{"conformer": "1", "shape": "H16-O1-C2-C3 161°; C2-C3-C4-C5 -41°; O1-C2-C10-C11 44°; C2-C10-C11-C12 -103°", "relative_energy_kj_per_mol": 0.00}
{"conformer": "2", "shape": "H16-O1-C2-C3 3°; C2-C3-C4-C5 36°; O1-C2-C10-C11 82°; C2-C10-C11-C12 -20°", "relative_energy_kj_per_mol": 0.69}
{"conformer": "3", "shape": "H16-O1-C2-C3 -163°; C2-C3-C4-C5 -46°; O1-C2-C10-C11 -57°; C2-C10-C11-C12 107°", "relative_energy_kj_per_mol": 1.33}
{"conformer": "4", "shape": "H16-O1-C2-C3 -168°; C2-C3-C4-C5 -38°; O1-C2-C10-C11 -73°; C2-C10-C11-C12 -21°", "relative_energy_kj_per_mol": 2.27}
{"conformer": "5", "shape": "H16-O1-C2-C3 -162°; C2-C3-C4-C5 40°; O1-C2-C10-C11 -47°; C2-C10-C11-C12 -78°", "relative_energy_kj_per_mol": 3.16}

**O/C(=C\c1ccncc1)Cc1cccs1**

{"conformer": "1", "shape": "H16-O1-C2-C3 166°; C2-C3-C4-C5 -176°; O1-C2-C10-C11 48°; C2-C10-C11-C12 -104°", "relative_energy_kj_per_mol": 0.00}
{"conformer": "2", "shape": "H16-O1-C2-C3 7°; C2-C3-C4-C5 39°; O1-C2-C10-C11 -176°; C2-C10-C11-C12 -96°", "relative_energy_kj_per_mol": 2.75}
{"conformer": "3", "shape": "H16-O1-C2-C3 164°; C2-C3-C4-C5 4°; O1-C2-C10-C11 53°; C2-C10-C11-C12 38°", "relative_energy_kj_per_mol": 3.20}
{"conformer": "4", "shape": "H16-O1-C2-C3 9°; C2-C3-C4-C5 -141°; O1-C2-C10-C11 65°; C2-C10-C11-C12 -108°", "relative_energy_kj_per_mol": 5.17}

**O/C=C(\O)CC1CC1**

{"conformer": "1", "shape": "H9-O1-C2-C3 -1°; C2-C3-O4-H11 153°; C2-C3-C5-C6 -126°; C3-C5-C6-C7 -157°", "relative_energy_kj_per_mol": 0.00}
{"conformer": "2", "shape": "H9-O1-C2-C3 179°; C2-C3-O4-H11 -1°; C2-C3-C5-C6 116°; C3-C5-C6-C7 -154°", "relative_energy_kj_per_mol": 4.87}
{"conformer": "3", "shape": "H9-O1-C2-C3 180°; C2-C3-O4-H11 0°; C2-C3-C5-C6 -6°; C3-C5-C6-C7 84°", "relative_energy_kj_per_mol": 4.95}
{"conformer": "4", "shape": "H9-O1-C2-C3 -175°; C2-C3-O4-H11 0°; C2-C3-C5-C6 -114°; C3-C5-C6-C7 -154°", "relative_energy_kj_per_mol": 6.05}
{"conformer": "5", "shape": "H9-O1-C2-C3 -1°; C2-C3-O4-H11 151°; C2-C3-C5-C6 113°; C3-C5-C6-C7 -152°", "relative_energy_kj_per_mol": 7.53}